**Tautomers, computed (gas phase, 298.15 K, ±3 kJ/mol)**

tautomer A	tautomer B	ΔH (A to B) (kJ/mol)	ΔG (A to B) (kJ/mol)
N=C(O)c1ccccc1-c1ccccc1	NC(=O)c1ccccc1-c1ccccc1	-49.4	-50.7